# Calculated electron affinities of radicals (gas phase, 298.15 K, ±2 kJ/mol)

radical                  anion                     electron affinity (kJ/mol)
CSc1ccc(C[NH])nn1        CSc1ccc(C[NH-])nn1        130
[CH2]C(=O)Nc1ccc(SC)nn1  [CH2-]C(=O)Nc1ccc(SC)nn1  218
CSc1ccc([S])nn1          CSc1ccc([S-])nn1          275
CSc1ccc([N]C(C)=O)nn1    CSc1ccc([N-]C(C)=O)nn1    303
Cc1ccc(C([O])=O)nn1      Cc1ccc(C(=O)[O-])nn1      363